## Vibrations of CC(=O)N[C@@H](O)[C@@H](O)Cc1ccc(Cl)cc1, C11H14ClNO3 (computed, gas phase, harmonic)

Frequencies (harmonic, cm-1): 16, 27, 38, 51, 73, 96, 135, 144, 151, 213, 246, 268, 322, 334, 381, 384, 401, 417, 419, 481, 494, 520, 581, 613, 628, 633, 643, 696, 732, 763, 801, 845, 853, 893, 918, 967, 986, 994, 1006, 1036, 1037, 1063, 1086, 1106, 1120, 1129, 1148, 1199, 1213, 1229, 1252, 1265, 1287, 1312, 1338, 1379, 1382, 1403, 1409, 1423, 1440, 1450, 1477, 1480, 1497, 1532, 1555, 1619, 1646, 1721, 3032, 3042, 3053, 3057, 3099, 3137, 3156, 3177, 3197, 3210, 3212, 3631, 3740, 3800
Zero-point energy: 151.4 kcal/mol
Entropy at 298.15 K (vibrations below 60 cm^-1 counted as 60): 539.8 J/(mol K)
Rotational constants (GHz): 0.714, 0.312, 0.249